Computed bond dissociation enthalpies (isolated molecules, 298.15 K, ±0.6 kcal/mol):

C#Cc1ccc2cccc(C#C)c2c1

bond: radicals formed | bond dissociation enthalpy (kcal/mol)
C-C: C#Cc1ccc2ccc[c]c2c1 + [C]#C | 140.6
C-C: [C]#C + C#Cc1cccc2cc[c]cc12 | 139.8
C-H: [C]#Cc1ccc2cccc(C#C)c2c1 + [H] | 130.3
C-H: [C]#Cc1cccc2ccc(C#C)cc12 + [H] | 129.3
C-H: C#Cc1[c]c2c(C#C)cccc2cc1 + [H] | 115.1
C-H: C#Cc1[c]cc2cccc(C#C)c2c1 + [H] | 114.1
C-H: C#Cc1ccc2cc[c]c(C#C)c2c1 + [H] | 114.1
C-H: C#Cc1ccc2[c]ccc(C#C)c2c1 + [H] | 113.4
C-H: C#Cc1c[c]c2cccc(C#C)c2c1 + [H] | 113.4
C-H: C#Cc1ccc2c[c]cc(C#C)c2c1 + [H] | 113.1

C#Cc1ccc2cccc(C(=O)OC)c2c1

C-C: [C]#C + COC(=O)c1cccc2cc[c]cc12 | 139.5
C-H: [C]#Cc1ccc2cccc(C(=O)OC)c2c1 + [H] | 130.5
C-H: C#Cc1[c]cc2cccc(C(=O)OC)c2c1 + [H] | 114.1
C-H: C#Cc1[c]c2c(C(=O)OC)cccc2cc1 + [H] | 113.5
C-H: C#Cc1c[c]c2cccc(C(=O)OC)c2c1 + [H] | 113.3
C-H: C#Cc1ccc2c[c]cc(C(=O)OC)c2c1 + [H] | 113.2
C-H: C#Cc1ccc2[c]ccc(C(=O)OC)c2c1 + [H] | 113.1
C-H: C#Cc1ccc2cc[c]c(C(=O)OC)c2c1 + [H] | 113.0
C-C: C#Cc1ccc2ccc[c]c2c1 + CO[C]=O | 105.3
C-H: C#Cc1ccc2cccc(C(=O)O[CH2])c2c1 + [H] | 99.2
C-O: C#Cc1ccc2cccc([C]=O)c2c1 + C[O] | 98.4
C-O: C#Cc1ccc2cccc(C([O])=O)c2c1 + [CH3] | 86.5

C#Cc1ccc2cccc(C(C)=O)c2c1

C-C: [C]#C + CC(=O)c1cccc2cc[c]cc12 | 139.5
C-H: [C]#Cc1ccc2cccc(C(C)=O)c2c1 + [H] | 130.5
C-H: C#Cc1[c]cc2cccc(C(C)=O)c2c1 + [H] | 114.0
C-H: C#Cc1c[c]c2cccc(C(C)=O)c2c1 + [H] | 113.2
C-H: C#Cc1ccc2[c]ccc(C(C)=O)c2c1 + [H] | 113.1
C-H: C#Cc1ccc2c[c]cc(C(C)=O)c2c1 + [H] | 113.1
C-H: C#Cc1[c]c2c(C(C)=O)cccc2cc1 + [H] | 112.6
C-H: C#Cc1ccc2cc[c]c(C(C)=O)c2c1 + [H] | 110.9
C-H: C#Cc1ccc2cccc(C([CH2])=O)c2c1 + [H] | 95.7
C-C: C#Cc1ccc2ccc[c]c2c1 + C[C]=O | 95.0
C-C: C#Cc1ccc2cccc([C]=O)c2c1 + [CH3] | 82.4

C#Cc1ccc2cccc(C(C)C)c2c1

C-C: [C]#C + CC(C)c1cccc2cc[c]cc12 | 140.0
C-H: [C]#Cc1ccc2cccc(C(C)C)c2c1 + [H] | 129.5
C-H: C#Cc1[c]cc2cccc(C(C)C)c2c1 + [H] | 114.1
C-H: C#Cc1ccc2[c]ccc(C(C)C)c2c1 + [H] | 113.4
C-H: C#Cc1c[c]c2cccc(C(C)C)c2c1 + [H] | 113.1
C-H: C#Cc1ccc2c[c]cc(C(C)C)c2c1 + [H] | 112.6
C-H: C#Cc1[c]c2c(C(C)C)cccc2cc1 + [H] | 112.5
C-H: C#Cc1ccc2cc[c]c(C(C)C)c2c1 + [H] | 111.6
C-H: C#Cc1ccc2cccc(C([CH2])C)c2c1 + [H] | 101.5
C-C: C#Cc1ccc2ccc[c]c2c1 + C[CH]C | 100.2
C-H: C#Cc1ccc2cccc([C](C)C)c2c1 + [H] | 88.8
C-C: C#Cc1ccc2cccc([CH]C)c2c1 + [CH3] | 74.8

C#Cc1ccc2cccc(C=C)c2c1

C-C: [C]#C + C=Cc1cccc2cc[c]cc12 | 139.9
C-H: [C]#Cc1ccc2cccc(C=C)c2c1 + [H] | 129.8
C-C: C#Cc1ccc2ccc[c]c2c1 + [CH]=C | 115.1
C-H: C#Cc1[c]cc2cccc(C=C)c2c1 + [H] | 114.1
C-H: C#Cc1ccc2[c]ccc(C=C)c2c1 + [H] | 113.4
C-H: C#Cc1c[c]c2cccc(C=C)c2c1 + [H] | 113.2
C-H: C#Cc1[c]c2c(C=C)cccc2cc1 + [H] | 113.0
C-H: C#Cc1ccc2cc[c]c(C=C)c2c1 + [H] | 112.8
C-H: C#Cc1ccc2c[c]cc(C=C)c2c1 + [H] | 112.8
C-H: [CH]=Cc1cccc2ccc(C#C)cc12 + [H] | 111.5
C-H: C#Cc1ccc2cccc([C]=C)c2c1 + [H] | 98.9

C#Cc1ccc2cccc(CN)c2c1

C-C: [C]#C + NCc1cccc2cc[c]cc12 | 140.0
C-H: [C]#Cc1ccc2cccc(CN)c2c1 + [H] | 129.9
C-H: C#Cc1[c]cc2cccc(CN)c2c1 + [H] | 114.2
C-H: C#Cc1ccc2[c]ccc(CN)c2c1 + [H] | 113.3
C-H: C#Cc1c[c]c2cccc(CN)c2c1 + [H] | 113.1
C-H: C#Cc1ccc2c[c]cc(CN)c2c1 + [H] | 112.7
C-H: C#Cc1[c]c2c(CN)cccc2cc1 + [H] | 112.7
C-H: C#Cc1ccc2cc[c]c(CN)c2c1 + [H] | 112.5
N-H: C#Cc1ccc2cccc(C[NH])c2c1 + [H] | 99.9
C-C: C#Cc1ccc2ccc[c]c2c1 + [CH2]N | 95.4
C-H: C#Cc1ccc2cccc([CH]N)c2c1 + [H] | 79.1
C-N: C#Cc1ccc2cccc([CH2])c2c1 + [NH2] | 71.8

C#Cc1ccc2cccc(N(C)C)c2c1

C-C: [C]#C + CN(C)c1cccc2cc[c]cc12 | 140.0
C-H: [C]#Cc1ccc2cccc(N(C)C)c2c1 + [H] | 129.2
C-H: C#Cc1[c]cc2cccc(N(C)C)c2c1 + [H] | 114.0
C-H: C#Cc1ccc2[c]ccc(N(C)C)c2c1 + [H] | 113.7
C-H: C#Cc1[c]c2c(N(C)C)cccc2cc1 + [H] | 113.3
C-H: C#Cc1c[c]c2cccc(N(C)C)c2c1 + [H] | 113.1
C-H: C#Cc1ccc2cc[c]c(N(C)C)c2c1 + [H] | 112.4
C-H: C#Cc1ccc2c[c]cc(N(C)C)c2c1 + [H] | 112.3
C-N: C#Cc1ccc2ccc[c]c2c1 + C[N]C | 94.1
C-H: C#Cc1ccc2cccc(N([CH2])C)c2c1 + [H] | 91.9
C-N: C#Cc1ccc2cccc([N]C)c2c1 + [CH3] | 66.0

C#Cc1ccc2cccc(N)c2c1

C-C: [C]#C + Nc1cccc2cc[c]cc12 | 140.2
C-H: [C]#Cc1ccc2cccc(N)c2c1 + [H] | 128.7
C-H: C#Cc1ccc2[c]ccc(N)c2c1 + [H] | 114.1
C-H: C#Cc1[c]cc2cccc(N)c2c1 + [H] | 114.1
C-H: C#Cc1ccc2cc[c]c(N)c2c1 + [H] | 113.5
C-H: C#Cc1c[c]c2cccc(N)c2c1 + [H] | 113.2
C-H: C#Cc1ccc2c[c]cc(N)c2c1 + [H] | 112.6
C-H: C#Cc1[c]c2c(N)cccc2cc1 + [H] | 112.5
C-N: C#Cc1ccc2ccc[c]c2c1 + [NH2] | 104.3
N-H: C#Cc1ccc2cccc([NH])c2c1 + [H] | 87.0